Enthalpies of isomers, calculated (gas phase, 298.15 K)

C13H16FN3O (±3 kJ/mol):

isomer: ΔH relative to the lowest isomer listed (kJ/mol)
CC(C)[C@H](Cc1ccccc1F)c1nnc(N)o1: 0.0
CO[C@H]1C[C@@](F)(C#N)C[C@H]1[C@@H](C)c1ccncn1: 50.5
C[C@H]1[C@H]2C[C@@H](C(=O)Nc3ccnnc3)C[C@H](F)[C@@H]12: 110.2

C11H13FO (±1 kJ/mol):

COC/C=C/Cc1ccc(F)cc1: 0.0
COC/C=C\Cc1ccc(F)cc1: 5.6

C15H17ClF3NO2 (±1.3 kJ/mol):

O=C(CCl)[C@H]1C[C@H](OC(F)(F)F)CN[C@@H]1Cc1ccccc1: 0.0
O=C(CCl)[C@H]1C[C@@H](OC(F)(F)F)CN[C@@H]1Cc1ccccc1: 0.6
O=C(CCl)[C@H]1C[C@@H](OC(F)(F)F)CN[C@H]1Cc1ccccc1: 9.6
O=C(CCl)[C@H]1C[C@H](OC(F)(F)F)CN[C@H]1Cc1ccccc1: 13.4

C8H12F2O3S (±1 kJ/mol):

C=C[C@H](OC/C=C/S(C)(=O)=O)C(F)F: 0.0
C=C[C@H](OC/C=C\S(C)(=O)=O)C(F)F: 13.4

C15H28N2 (±3 kJ/mol):

C[C@H]1CC[C@H]2[C@@H](CN[C@H]3NCCCCC[C@@H]32)C1: 0.0
C[C@H]([C@@H]1CCCNC1)N1CC[C@H]2CCCC[C@H]21: 25.3
CN(C1CCCC1)[C@H]1CCC[C@H]2CNCC[C@@H]21: 28.0
C1CC[C@H]2C[C@@H]3CNCNC[C@H]3CCC[C@H]2C1: 42.3
C1CCN[C@H]2C[C@H]3CCCCNC[C@@H]3[C@H]2CC1: 58.8
CN(C)[C@H]1CCCC[C@H]1/C=N/C1CCCCC1: 58.8

C6H9NOS2 (±1.9 kJ/mol):

CC(=O)CSSCCC#N: 0.0
CSCSC(=O)CCC#N: 5.6
CSCC(=O)SCCC#N: 7.4
NCSSCc1ccco1: 39.0
C=C[C@H](S)S/C=C\C(N)=O: 56.0
C=C[C@H](S/C=C\S)C(N)=O: 57.6
CSc1ccc([S@](C)=O)[nH]1: 89.9
C#CCSSCNC(C)=O: 107.1